Computed geometry (gas phase, Å, at the energy minimum)

33
C13H15NO4
H -0.003 -2.429 -0.727
H -1.570 -2.061 -3.690
H -0.785 1.814 -1.667
H 1.904 1.311 3.438
H -1.743 1.204 0.702
C 0.798 -1.663 1.101
H 1.595 -0.079 -2.050
H -2.805 -3.327 -3.134
O 1.664 -0.713 3.048
H 2.523 0.154 4.641
O 0.432 3.267 -0.452
C -2.455 -1.738 -1.812
H 0.777 0.451 4.521
C -0.969 -0.598 -0.157
C -2.263 -2.414 -2.942
H 2.764 1.090 -0.315
C 1.129 0.816 -1.655
C 1.709 0.373 3.959
C -0.055 -1.643 0.015
C -1.757 -0.467 -1.439
H -2.512 0.316 -1.288
C 1.824 1.440 -0.706
H 1.518 -2.457 1.238
O 1.942 2.869 1.055
C -1.037 0.390 0.816
H -0.035 1.589 -3.244
O -0.918 -0.076 -2.525
C -0.183 0.388 1.917
H -0.243 1.189 2.637
C 0.755 -0.632 2.046
N 1.360 2.612 0.006
C -0.206 1.122 -2.272
H -3.155 -2.099 -1.067
SMILES: C=C[C@H](OC/C=C\[N+](=O)[O-])c1ccc(OC)cc1

35
C17H18
H -2.151 2.877 1.749
H -1.156 -3.732 0.991
H -0.056 -1.331 1.664
C -0.736 1.108 -1.366
H -1.900 -1.302 -1.648
H -3.471 -2.171 0.032
H -2.503 0.463 1.445
H -0.332 0.609 -2.239
H 1.105 -2.528 1.128
C 3.261 0.334 -0.976
H 2.412 2.586 1.404
H 0.024 3.026 -1.936
C -1.747 2.384 0.875
C 2.413 1.668 0.833
C -2.438 -1.993 0.320
C -0.377 -2.079 -0.332
H 0.856 0.774 2.004
C -1.944 1.015 0.702
H 0.217 -2.342 -1.207
H -2.417 -1.631 1.347
C 0.542 -1.647 0.806
C -1.036 3.113 -0.068
H 3.951 2.318 -0.520
C -1.581 -1.120 -0.619
C -1.435 0.358 -0.415
H -0.878 4.173 0.068
C 1.540 0.642 1.175
C 1.506 -0.545 0.446
C 3.274 1.520 -0.248
C -1.415 -3.132 0.120
C 2.386 -0.688 -0.628
H 2.387 -1.606 -1.203
H 3.933 0.206 -1.813
H -1.702 -3.793 -0.696
C -0.532 2.468 -1.195
SMILES: c1ccc(C[C@H]2CC[C@H]2c2ccccc2)cc1

27
C10H15FO
O 0.609 -1.644 0.395
H 1.757 0.022 2.218
C -2.713 -0.523 0.294
H 2.950 1.763 -0.153
F -3.778 1.232 -0.861
C -0.688 -1.826 0.941
H -0.797 -1.282 1.883
C 0.961 -0.276 0.192
H 2.169 -0.936 -1.435
C -3.807 -0.143 -0.639
C 0.369 1.545 1.798
C 2.758 1.057 -0.954
H 0.487 2.048 2.747
H -2.715 -0.044 1.268
H -0.331 1.971 1.090
C -1.767 -1.410 -0.010
H 3.026 -0.788 0.096
C 2.291 -0.306 -0.554
H -3.695 -0.640 -1.601
H -1.750 -1.869 -0.994
H -4.789 -0.373 -0.224
H 3.265 2.442 -2.460
C 2.930 1.444 -2.217
H 0.208 0.216 -0.433
H 2.745 0.766 -3.040
C 1.062 0.447 1.500
H -0.757 -2.893 1.151
SMILES: C=CC[C@H](C=C)OC/C=C/CF

33
C13H17NOS
C -2.502 0.027 -4.468
H 0.973 0.411 -0.678
N -0.258 1.232 4.681
C 0.599 1.323 3.581
O -0.252 -0.747 2.901
C -1.940 -1.243 -4.561
C 0.172 -1.448 -1.415
H 2.400 -1.431 0.204
H -0.518 2.133 5.051
C 0.654 0.050 2.776
C 0.521 -0.501 -0.278
H 1.034 -2.053 1.120
H 2.681 1.948 3.208
H -2.623 1.819 -3.296
H -2.171 -1.879 -5.405
H 2.612 -0.642 2.492
H -1.074 0.680 4.454
C 1.479 -1.143 0.716
H -0.646 -2.686 -3.649
C 1.830 -0.205 1.862
H 1.094 -1.773 -1.906
C -0.761 -0.899 -2.468
H -0.276 -2.353 -0.994
H 1.791 2.887 4.489
H -0.389 -0.200 0.244
H -3.173 0.384 -5.237
C 1.727 2.262 3.608
C -1.328 0.371 -2.387
S 0.504 2.790 2.372
H -1.103 1.013 -1.548
C -2.193 0.830 -3.379
C -1.080 -1.696 -3.571
H 2.214 0.740 1.478
SMILES: N[C@]1(C(=O)CCCCc2ccccc2)CS1

29
C10H16O3
H -1.653 -3.185 0.870
C 0.760 -0.193 -0.197
H -0.050 -2.693 -0.922
H 4.167 2.039 1.238
H 0.039 -0.633 -2.116
H -2.120 0.354 -0.225
C -1.385 0.548 -1.008
H -2.326 -3.449 -1.567
H -0.103 0.978 1.355
H 3.835 2.512 2.919
O 1.571 1.944 0.636
C -0.385 -0.616 -1.106
H -1.668 -2.358 -2.788
H -0.582 -1.879 1.366
H -1.115 2.590 -0.216
C -0.531 1.763 -0.612
H -1.930 0.710 -1.935
C 3.456 2.525 1.903
H -2.877 -1.779 -1.639
H -2.241 -1.530 0.859
C 2.159 1.780 1.846
C 0.414 1.162 0.409
H 3.319 3.547 1.558
C -0.901 -2.022 -0.784
O 1.793 -0.786 -0.021
C -1.368 -2.154 0.662
H 0.044 2.122 -1.467
C -2.004 -2.425 -1.753
O 1.682 1.128 2.735
SMILES: CC(=O)O[C@H]1CC[C@H](C(C)C)C1=O